Conformers of CSc1ccc(NC(C)=O)nn1, calculated (isolated molecules, atoms numbered as in the SMILES, hydrogens last, from a machine-learned potential, ±0.004 eV)

conformer	shape	ΔE (eV)
1	C1-S2-C3-C4 -180°; C5-C6-N7-C8 -1°; C6-N7-C8-C9 -178°	0.000
2	C1-S2-C3-C4 -179°; C5-C6-N7-C8 2°; C6-N7-C8-C9 178°	0.001
3	C1-S2-C3-C4 -179°; C5-C6-N7-C8 -180°; C6-N7-C8-C9 0°	0.197
4	C1-S2-C3-C4 -179°; C5-C6-N7-C8 -2°; C6-N7-C8-C9 2°	0.252